Calculated effects of one substituent (gas phase, 298.15 K, from a machine-learned potential, ±0.02 eV)

Bond dissociation enthalpy

substituent: molecule; product; bond dissociation enthalpy (eV)
- dimethylamino: CN(C)CN(C)C(=O)CCO; CN(C)CN(C)[C]=O + [CH2]CO; 3.836
- ethyl: CCCN(C)C(=O)CCO; CCCN(C)[C]=O + [CH2]CO; 3.842
- methoxy: COCN(C)C(=O)CCO; COCN(C)[C]=O + [CH2]CO; 3.843
- amino: CN(CN)C(=O)CCO; CN([C]=O)CN + [CH2]CO; 3.844
- H: CN(C)C(=O)CCO; CN(C)[C]=O + [CH2]CO; 3.846
- vinyl: C=CCN(C)C(=O)CCO; C=CCN(C)[C]=O + [CH2]CO; 3.854
- methylthio: CSCN(C)C(=O)CCO; CSCN(C)[C]=O + [CH2]CO; 3.855
- methyl: CCN(C)C(=O)CCO; CCN(C)[C]=O + [CH2]CO; 3.856
- isopropyl: CC(C)CN(C)C(=O)CCO; CC(C)CN(C)[C]=O + [CH2]CO; 3.859
- cyclopropyl: CN(CC1CC1)C(=O)CCO; CN([C]=O)CC1CC1 + [CH2]CO; 3.860
- tert-butyl: CN(CC(C)(C)C)C(=O)CCO; CN([C]=O)CC(C)(C)C + [CH2]CO; 3.861
- phenyl: CN(Cc1ccccc1)C(=O)CCO; CN([C]=O)Cc1ccccc1 + [CH2]CO; 3.863
- ethynyl: C#CCN(C)C(=O)CCO; C#CCN(C)[C]=O + [CH2]CO; 3.869
- fluoro: CN(CF)C(=O)CCO; CN([C]=O)CF + [CH2]CO; 3.880
- cyano: CN(CC#N)C(=O)CCO; CN([C]=O)CC#N + [CH2]CO; 3.898
- chloromethyl: CN(CCCl)C(=O)CCO; CN([C]=O)CCCl + [CH2]CO; 3.900
- mercapto: CN(CS)C(=O)CCO; CN([C]=O)CS + [CH2]CO; 3.903
- trifluoromethyl: CN(CC(F)(F)F)C(=O)CCO; CN([C]=O)CC(F)(F)F + [CH2]CO; 3.904
- benzyl: CN(CCc1ccccc1)C(=O)CCO; CN([C]=O)CCc1ccccc1 + [CH2]CO; 3.904
- chloro: CN(CCl)C(=O)CCO; CN([C]=O)CCl + [CH2]CO; 3.909
- hydroxy: CN(CO)C(=O)CCO; CN([C]=O)CO + [CH2]CO; 3.910
- hydroxymethyl: CN(CCO)C(=O)CCO; CN([C]=O)CCO + [CH2]CO; 3.912
- acetoxy: CC(=O)OCN(C)C(=O)CCO; CC(=O)OCN(C)[C]=O + [CH2]CO; 3.913
- methylsulfonyl: CN(CS(C)(=O)=O)C(=O)CCO; CN([C]=O)CS(C)(=O)=O + [CH2]CO; 3.921
- acetamido: CC(=O)NCN(C)C(=O)CCO; CC(=O)NCN(C)[C]=O + [CH2]CO; 3.922
- formyl: CN(CC=O)C(=O)CCO; CN([C]=O)CC=O + [CH2]CO; 3.922
- methoxycarbonyl: COC(=O)CN(C)C(=O)CCO; COC(=O)CN(C)[C]=O + [CH2]CO; 3.924
- carboxy: CN(CC(=O)O)C(=O)CCO; CN([C]=O)CC(=O)O + [CH2]CO; 3.926
- bromo: CN(CBr)C(=O)CCO; CN([C]=O)CBr + [CH2]CO; 3.927
- acetyl: CC(=O)CN(C)C(=O)CCO; CC(=O)CN(C)[C]=O + [CH2]CO; 3.930
- aminomethyl: CN(CCN)C(=O)CCO; CN([C]=O)CCN + [CH2]CO; 3.933
- carbamoyl: CN(CC(N)=O)C(=O)CCO; CN([C]=O)CC(N)=O + [CH2]CO; 3.936
- nitro: CN(C[N+](=O)[O-])C(=O)CCO; CN([C]=O)C[N+](=O)[O-] + [CH2]CO; 3.943

Hydrogenation of the C=O bond with [H][H]

substituent: molecule; product; reaction enthalpy (eV)
- nitro: C=CCC(=O)C[N+](=O)[O-]; C=CCC(O)C[N+](=O)[O-]; -0.870
- chloro: C=CCC(=O)CCl; C=CCC(O)CCl; -0.819
- methoxycarbonyl: C=CCC(=O)CC(=O)OC; C=CCC(O)CC(=O)OC; -0.814
- carboxy: C=CCC(=O)CC(=O)O; C=CCC(O)CC(=O)O; -0.812
- bromo: C=CCC(=O)CBr; C=CCC(O)CBr; -0.805
- cyano: C=CCC(=O)CC#N; C=CCC(O)CC#N; -0.789
- trifluoromethyl: C=CCC(=O)CC(F)(F)F; C=CCC(O)CC(F)(F)F; -0.786
- fluoro: C=CCC(=O)CF; C=CCC(O)CF; -0.775
- methoxy: C=CCC(=O)COC; C=CCC(O)COC; -0.771
- methylsulfonyl: C=CCC(=O)CS(C)(=O)=O; C=CCC(O)CS(C)(=O)=O; -0.764
- dimethylamino: C=CCC(=O)CN(C)C; C=CCC(O)CN(C)C; -0.761
- ethynyl: C#CCC(=O)CC=C; C#CCC(O)CC=C; -0.761
- acetoxy: C=CCC(=O)COC(C)=O; C=CCC(O)COC(C)=O; -0.751
- carbamoyl: C=CCC(=O)CC(N)=O; C=CCC(O)CC(N)=O; -0.747
- mercapto: C=CCC(=O)CS; C=CCC(O)CS; -0.736
- 2-thienyl: C=CCC(=O)Cc1cccs1; C=CCC(O)Cc1cccs1; -0.723
- diazomethyl: C=CCC(=O)CC=[N+]=[N-]; C=CCC(O)CC=[N+]=[N-]; -0.715
- dimethoxyphosphoryl: C=CCC(=O)CP(=O)(OC)OC; C=CCC(O)CP(=O)(OC)OC; -0.712
- vinyl: C=CCC(=O)CC=C; C=CCC(O)CC=C; -0.712
- amino: C=CCC(=O)CN; C=CCC(O)CN; -0.709
- acetamido: C=CCC(=O)CNC(C)=O; C=CCC(O)CNC(C)=O; -0.709
- phenyl: C=CCC(=O)Cc1ccccc1; C=CCC(O)Cc1ccccc1; -0.704
- hydroperoxy: C=CCC(=O)COO; C=CCC(O)COO; -0.696
- methylthio: C=CCC(=O)CSC; C=CCC(O)CSC; -0.692
- H: C=CCC(C)=O; C=CCC(C)O; -0.680
- cyclopropyl: C=CCC(=O)CC1CC1; C=CCC(O)CC1CC1; -0.675
- hydroxy: C=CCC(=O)CO; C=CCC(O)CO; -0.674
- benzyl: C=CCC(=O)CCc1ccccc1; C=CCC(O)CCc1ccccc1; -0.673
- methyl: C=CCC(=O)CC; C=CCC(O)CC; -0.661
- ethyl: C=CCC(=O)CCC; C=CCC(O)CCC; -0.661
- tert-butyl: C=CCC(=O)CC(C)(C)C; C=CCC(O)CC(C)(C)C; -0.631
- aminomethyl: C=CCC(=O)CCN; C=CCC(O)CCN; -0.629
- isopropyl: C=CCC(=O)CC(C)C; C=CCC(O)CC(C)C; -0.595
- hydroxymethyl: C=CCC(=O)CCO; C=CCC(O)CCO; -0.569